Conformers (computed, gas phase, atoms numbered as in the SMILES, hydrogens last, machine-learned potential, ±0.1 kcal/mol)

CC#CCSCC(F)F

conformer	shape	energy above the lowest (kcal/mol)
1	C3-C4-S5-C6 -56°; C4-S5-C6-C7 -80°; S5-C6-C7-F8 -175°	0.00
2	C3-C4-S5-C6 -55°; C4-S5-C6-C7 97°; S5-C6-C7-F8 69°	1.06
3	C3-C4-S5-C6 53°; C4-S5-C6-C7 76°; S5-C6-C7-F8 -176°	1.27
4	C3-C4-S5-C6 -172°; C4-S5-C6-C7 -80°; S5-C6-C7-F8 68°	1.37
5	C3-C4-S5-C6 53°; C4-S5-C6-C7 81°; S5-C6-C7-F8 60°	1.38

17
CC#CCSCC(F)F conformer 1, 0.00 kcal/mol
C 2.189 -0.213 -2.427
C 1.487 0.443 -1.328
C 0.913 1.002 -0.426
C 0.184 1.625 0.667
S 0.029 0.544 2.125
C -0.748 -0.901 1.391
C -2.231 -0.743 1.186
F -2.754 -1.918 0.743
F -2.483 0.185 0.224
H 2.449 0.509 -3.199
H 1.566 -0.983 -2.877
H 3.107 -0.678 -2.074
H -0.804 1.939 0.341
H 0.716 2.500 1.040
H -0.584 -1.724 2.085
H -0.270 -1.142 0.442
H -2.766 -0.445 2.086

17
CC#CCSCC(F)F conformer 2, 1.06 kcal/mol
C -1.864 -1.849 1.263
C -1.276 -0.521 1.117
C -0.798 0.581 0.995
C -0.178 1.889 0.838
S 0.539 2.175 -0.810
C 1.642 0.751 -0.914
C 1.028 -0.393 -1.682
F 0.928 -0.067 -2.995
F 1.854 -1.475 -1.606
H -1.447 -2.537 0.530
H -2.942 -1.810 1.119
H -1.665 -2.249 2.255
H -0.914 2.682 0.961
H 0.598 2.034 1.589
H 2.552 1.057 -1.427
H 1.899 0.415 0.088
H 0.044 -0.682 -1.323

17
CC#CCSCC(F)F conformer 3, 1.27 kcal/mol
C 2.637 0.534 1.809
C 1.914 0.222 0.581
C 1.337 -0.043 -0.445
C 0.589 -0.355 -1.653
S -0.743 -1.570 -1.389
C -1.613 -0.796 -0.021
C -2.458 0.381 -0.432
F -2.992 0.954 0.682
F -3.495 -0.022 -1.205
H 3.167 1.480 1.714
H 3.364 -0.244 2.033
H 1.951 0.611 2.651
H 1.232 -0.821 -2.398
H 0.181 0.552 -2.097
H -0.893 -0.479 0.733
H -2.265 -1.554 0.410
H -1.913 1.152 -0.974

17
CC#CCSCC(F)F conformer 4, 1.37 kcal/mol
C -2.138 -2.183 -2.841
C -1.447 -1.570 -1.712
C -0.881 -1.069 -0.773
C -0.184 -0.441 0.339
S 1.055 0.713 -0.334
C 1.920 1.175 1.176
C 1.203 2.217 1.992
F 0.060 1.703 2.521
F 1.987 2.586 3.040
H -1.423 -2.579 -3.560
H -2.766 -1.455 -3.350
H -2.770 -3.002 -2.504
H 0.336 -1.188 0.938
H -0.879 0.097 0.978
H 2.878 1.588 0.864
H 2.111 0.301 1.799
H 0.939 3.108 1.426

CC#CCSCCF

conformer	shape	energy above the lowest (kcal/mol)
1	C3-C4-S5-C6 51°; C4-S5-C6-C7 71°; S5-C6-C7-F8 179°	0.00
2	C3-C4-S5-C6 57°; C4-S5-C6-C7 79°; S5-C6-C7-F8 -66°	0.08
3	C3-C4-S5-C6 50°; C4-S5-C6-C7 61°; S5-C6-C7-F8 62°	0.94
4	C3-C4-S5-C6 60°; C4-S5-C6-C7 -178°; S5-C6-C7-F8 180°	1.30
5	C3-C4-S5-C6 -177°; C4-S5-C6-C7 -79°; S5-C6-C7-F8 179°	1.47

17
CC#CCSCCF conformer 1, 0.00 kcal/mol
C -2.175 -1.926 -1.283
C -1.723 -0.758 -0.533
C -1.364 0.212 0.089
C -0.869 1.367 0.822
S 0.460 0.959 2.002
C 1.578 0.026 0.943
C 2.272 0.904 -0.070
F 3.130 0.126 -0.837
H -2.976 -2.437 -0.753
H -2.545 -1.633 -2.263
H -1.357 -2.629 -1.425
H -0.533 2.141 0.134
H -1.654 1.797 1.442
H 2.309 -0.422 1.614
H 1.026 -0.771 0.447
H 1.558 1.368 -0.750
H 2.863 1.677 0.419

17
CC#CCSCCF conformer 2, 0.08 kcal/mol
C -2.287 -1.316 -1.996
C -1.195 -1.327 -1.027
C -0.297 -1.355 -0.222
C 0.785 -1.346 0.752
S 2.145 -0.223 0.301
C 1.259 1.340 0.160
C 0.964 2.019 1.474
F 0.069 1.260 2.217
H -2.144 -2.090 -2.747
H -3.241 -1.491 -1.502
H -2.340 -0.355 -2.506
H 0.410 -1.081 1.738
H 1.254 -2.327 0.814
H 1.906 1.992 -0.429
H 0.342 1.175 -0.406
H 1.868 2.134 2.070
H 0.502 2.993 1.308

17
CC#CCSCCF conformer 3, 0.94 kcal/mol
C 0.933 1.396 -2.647
C 0.541 0.266 -1.809
C 0.217 -0.681 -1.135
C -0.191 -1.782 -0.274
S 0.611 -1.766 1.358
C 0.295 -0.062 1.853
C -1.161 0.318 1.959
F -1.800 -0.442 2.922
H 1.802 1.145 -3.251
H 0.122 1.678 -3.315
H 1.184 2.261 -2.035
H -1.273 -1.789 -0.151
H 0.093 -2.739 -0.710
H 0.778 0.047 2.824
H 0.783 0.612 1.148
H -1.250 1.366 2.251
H -1.684 0.171 1.014

17
CC#CCSCCF conformer 4, 1.30 kcal/mol
C -3.133 -1.077 -0.556
C -1.750 -1.271 -0.129
C -0.610 -1.447 0.223
C 0.770 -1.622 0.655
S 1.941 -0.526 -0.196
C 1.232 1.060 0.296
C 2.035 2.163 -0.352
F 1.493 3.387 0.012
H -3.378 -1.743 -1.381
H -3.819 -1.282 0.264
H -3.294 -0.053 -0.886
H 0.858 -1.466 1.730
H 1.118 -2.631 0.436
H 0.196 1.107 -0.036
H 1.268 1.162 1.381
H 3.073 2.148 -0.022
H 1.998 2.091 -1.438

CC#CCSCCc1ccccc1

conformer	shape	energy above the lowest (kcal/mol)
1	C3-C4-S5-C6 -54°; C4-S5-C6-C7 -86°; S5-C6-C7-C8 62°; C6-C7-C8-C9 71°	0.00
2	C3-C4-S5-C6 47°; C4-S5-C6-C7 62°; S5-C6-C7-C8 -176°; C6-C7-C8-C9 -92°	0.19
3	C3-C4-S5-C6 -48°; C4-S5-C6-C7 -62°; S5-C6-C7-C8 178°; C6-C7-C8-C9 91°	0.24
4	C3-C4-S5-C6 -53°; C4-S5-C6-C7 -62°; S5-C6-C7-C8 -58°; C6-C7-C8-C9 111°	1.24
5	C3-C4-S5-C6 61°; C4-S5-C6-C7 -178°; S5-C6-C7-C8 -179°; C6-C7-C8-C9 88°	1.32